## Conformers of C#CC[C@H]1C=C[C@H](C#N)C=C1, computed (gas phase, atoms numbered as in the SMILES, hydrogens last, ±0.1 kcal/mol)

conformer,shape,ΔE (kcal/mol)
1,C2-C3-C4-C5 62°,0.00
2,C2-C3-C4-C5 -62°,0.22